Conformers (calculated, gas phase, atoms numbered as in the SMILES, hydrogens last, machine-learned potential, ±0.1 kcal/mol)

**NC(=O)[C@H]1C[C@H](CO)CO1**

conformer: shape | ΔE (kcal/mol)
- 1: H11-N1-C2-O3 176°; N1-C2-C4-C5 -124°; C5-C6-C7-O8 -176°; C6-C7-O8-H19 -179° | 0.00
- 2: H11-N1-C2-O3 172°; N1-C2-C4-C5 -121°; C5-C6-C7-O8 -178°; C6-C7-O8-H19 176° | 0.15
- 3: H11-N1-C2-O3 8°; N1-C2-C4-C5 -124°; C5-C6-C7-O8 -175°; C6-C7-O8-H19 -69° | 0.35
- 4: H11-N1-C2-O3 6°; N1-C2-C4-C5 -124°; C5-C6-C7-O8 -58°; C6-C7-O8-H19 77° | 0.76
- 5: H11-N1-C2-O3 173°; N1-C2-C4-C5 -120°; C5-C6-C7-O8 65°; C6-C7-O8-H19 180° | 0.94

**NC(=O)[C@H]1C[C@@H](CO)CO1**

- 1: H11-N1-C2-O3 7°; N1-C2-C4-C5 -118°; C5-C6-C7-O8 176°; C6-C7-O8-H19 177° | 0.00
- 2: H11-N1-C2-O3 172°; N1-C2-C4-C5 -115°; C5-C6-C7-O8 176°; C6-C7-O8-H19 179° | 0.01
- 3: H11-N1-C2-O3 5°; N1-C2-C4-C5 -110°; C5-C6-C7-O8 58°; C6-C7-O8-H19 -176° | 0.62
- 4: H11-N1-C2-O3 5°; N1-C2-C4-C5 -116°; C5-C6-C7-O8 59°; C6-C7-O8-H19 -77° | 0.76
- 5: H11-N1-C2-O3 6°; N1-C2-C4-C5 -111°; C5-C6-C7-O8 -62°; C6-C7-O8-H19 -66° | 1.12

**O=S(=O)(NCCO)[C@H]1CC[C@H](Cl)NC1**

- 1: O1-S2-N4-C5 145°; S2-N4-C5-C6 -83°; N4-C5-C6-O7 81°; C5-C6-O7-H20 -37°; O1-S2-C8-C9 51°; S2 on C8 equatorial; Cl12 on C11 equatorial; hydrogen bond O7-H···O3 1.95 Å | 0.00
- 2: O1-S2-N4-C5 136°; S2-N4-C5-C6 176°; N4-C5-C6-O7 60°; C5-C6-O7-H20 -175°; O1-S2-C8-C9 174°; S2 on C8 equatorial; Cl12 on C11 equatorial | 0.04
- 3: O1-S2-N4-C5 88°; S2-N4-C5-C6 -59°; N4-C5-C6-O7 -46°; C5-C6-O7-H20 87°; O1-S2-C8-C9 46°; hydrogen bond O7-H···O1 2.20 Å | 0.14
- 4: O1-S2-N4-C5 91°; S2-N4-C5-C6 -58°; N4-C5-C6-O7 -47°; C5-C6-O7-H20 87°; O1-S2-C8-C9 176°; hydrogen bond O7-H···O1 2.25 Å | 0.21
- 5: O1-S2-N4-C5 -3°; S2-N4-C5-C6 81°; N4-C5-C6-O7 176°; C5-C6-O7-H20 81°; O1-S2-C8-C9 -69°; S2 on C8 equatorial; Cl12 on C11 equatorial | 1.18

**O=S(=O)(NCCO)[C@H]1CC[C@@H](Cl)NC1**

- 1: O1-S2-N4-C5 13°; S2-N4-C5-C6 -83°; N4-C5-C6-O7 82°; C5-C6-O7-H20 -37°; O1-S2-C8-C9 -57°; S2 on C8 equatorial; Cl12 on C11 axial; hydrogen bond O7-H···O1 1.94 Å | 0.00
- 2: O1-S2-N4-C5 15°; S2-N4-C5-C6 -174°; N4-C5-C6-O7 57°; C5-C6-O7-H20 72°; O1-S2-C8-C9 59°; S2 on C8 equatorial; Cl12 on C11 axial | 0.41
- 3: O1-S2-N4-C5 -142°; S2-N4-C5-C6 82°; N4-C5-C6-O7 174°; C5-C6-O7-H20 169°; O1-S2-C8-C9 -174°; S2 on C8 equatorial; Cl12 on C11 axial | 0.65
- 4: O1-S2-N4-C5 -142°; S2-N4-C5-C6 -153°; N4-C5-C6-O7 66°; C5-C6-O7-H20 179°; O1-S2-C8-C9 65°; S2 on C8 equatorial; Cl12 on C11 axial | 1.35
- 5: O1-S2-N4-C5 138°; S2-N4-C5-C6 -89°; N4-C5-C6-O7 52°; C5-C6-O7-H20 34°; O1-S2-C8-C9 -180°; S2 on C8 axial; Cl12 on C11 equatorial; hydrogen bond O7-H···O3 2.09 Å | 1.95

**CCS[C@]12CCCC[C@]1(CO)[C@H](C(=O)c1nnc(C)c(F)n1)C2**

- 1: C1-C2-S3-C4 160°; C2-S3-C4-C5 -95°; C8-C9-C10-O11 -64°; C9-C10-O11-H39 -25°; C9-C12-C13-O14 -132°; S3 on C4 axial; C23 on C4 equatorial; C10 on C9 axial; C12 on C9 equatorial | 0.00
- 2: C1-C2-S3-C4 -59°; C2-S3-C4-C5 -57°; C8-C9-C10-O11 -66°; C9-C10-O11-H39 -23°; C9-C12-C13-O14 -129°; S3 on C4 axial; C23 on C4 equatorial; C10 on C9 axial; C12 on C9 equatorial; hydrogen bond O11-H···N16 2.20 Å | 2.17
- 3: C1-C2-S3-C4 -121°; C2-S3-C4-C5 -82°; C8-C9-C10-O11 -63°; C9-C10-O11-H39 -33°; C9-C12-C13-O14 -135°; S3 on C4 axial; C23 on C4 equatorial; C10 on C9 axial; C12 on C9 equatorial | 2.82
- 4: C1-C2-S3-C4 -58°; C2-S3-C4-C5 -56°; C8-C9-C10-O11 -63°; C9-C10-O11-H39 -51°; C9-C12-C13-O14 44°; S3 on C4 axial; C23 on C4 equatorial; C10 on C9 axial; C12 on C9 equatorial | 4.28
- 5: C1-C2-S3-C4 -176°; C2-S3-C4-C5 -79°; C8-C9-C10-O11 175°; C9-C10-O11-H39 174°; C9-C12-C13-O14 -138° | 5.41

**CCS[C@]12CCCC[C@]1(CO)[C@@H](C(=O)c1nnc(C)c(F)n1)C2**

- 1: C1-C2-S3-C4 -169°; C2-S3-C4-C5 -69°; C8-C9-C10-O11 -70°; C9-C10-O11-H39 62°; C9-C12-C13-O14 104°; S3 on C4 axial; C23 on C4 equatorial; C10 on C9 axial; C12 on C9 equatorial | 0.00
- 2: C1-C2-S3-C4 109°; C2-S3-C4-C5 -71°; C8-C9-C10-O11 -66°; C9-C10-O11-H39 -159°; C9-C12-C13-O14 101°; S3 on C4 axial; C23 on C4 equatorial; C10 on C9 axial; C12 on C9 equatorial | 0.08
- 3: C1-C2-S3-C4 -168°; C2-S3-C4-C5 -69°; C8-C9-C10-O11 -70°; C9-C10-O11-H39 65°; C9-C12-C13-O14 101°; S3 on C4 axial; C23 on C4 equatorial; C10 on C9 axial; C12 on C9 equatorial | 1.83
- 4: C1-C2-S3-C4 107°; C2-S3-C4-C5 -71°; C8-C9-C10-O11 -70°; C9-C10-O11-H39 66°; C9-C12-C13-O14 101°; S3 on C4 axial; C23 on C4 equatorial; C10 on C9 axial; C12 on C9 equatorial | 2.58
- 5: C1-C2-S3-C4 -58°; C2-S3-C4-C5 -53°; C8-C9-C10-O11 -50°; C9-C10-O11-H39 -65°; C9-C12-C13-O14 -20°; S3 on C4 axial; C23 on C4 equatorial; C10 on C9 axial; C12 on C9 equatorial; hydrogen bond O11-H···O14 1.90 Å | 2.82